Conformers, computed (isolated molecules, atoms numbered as in the SMILES, hydrogens last, ±0.1 kcal/mol)

**CC(=O)NCNC(=O)CC1CC1**

| conformer | shape | energy above the lowest (kcal/mol) |
| --- | --- | --- |
| 1 | C1-C2-N4-C5 173°; C2-N4-C5-N6 -68°; N4-C5-N6-C7 -68°; C5-N6-C7-O8 -9°; N6-C7-C9-C10 11° | 0.00 |
| 2 | C1-C2-N4-C5 -173°; C2-N4-C5-N6 65°; N4-C5-N6-C7 65°; C5-N6-C7-O8 14°; N6-C7-C9-C10 106° | 0.47 |
| 3 | C1-C2-N4-C5 174°; C2-N4-C5-N6 -70°; N4-C5-N6-C7 -70°; C5-N6-C7-O8 -7°; N6-C7-C9-C10 118° | 1.11 |
| 4 | C1-C2-N4-C5 172°; C2-N4-C5-N6 -70°; N4-C5-N6-C7 -67°; C5-N6-C7-O8 -9°; N6-C7-C9-C10 144° | 1.19 |

**CN(C)[C@@]1(/C=C/C(F)(F)F)CCC[C@@H](C(=O)Oc2cnncn2)C1**

| conformer | shape | energy above the lowest (kcal/mol) |
| --- | --- | --- |
| 1 | C1-N2-C4-C5 -67°; N2-C4-C5-C6 102°; C5-C6-C7-F8 -121°; C13-C14-C15-O16 110°; C14-C15-O17-C18 179°; N2 on C4 equatorial; C5 on C4 axial; C15 on C14 equatorial | 0.00 |
| 2 | C1-N2-C4-C5 -71°; N2-C4-C5-C6 -29°; C5-C6-C7-F8 119°; C13-C14-C15-O16 104°; C14-C15-O17-C18 178°; N2 on C4 equatorial; C5 on C4 axial; C15 on C14 equatorial | 0.38 |
| 3 | C1-N2-C4-C5 -163°; N2-C4-C5-C6 27°; C5-C6-C7-F8 119°; C13-C14-C15-O16 22°; C14-C15-O17-C18 -177°; N2 on C4 equatorial; C5 on C4 axial; C15 on C14 equatorial | 0.58 |
| 4 | C1-N2-C4-C5 161°; N2-C4-C5-C6 113°; C5-C6-C7-F8 120°; C13-C14-C15-O16 105°; C14-C15-O17-C18 165°; N2 on C4 equatorial; C5 on C4 axial; C15 on C14 equatorial | 0.64 |
| 5 | C1-N2-C4-C5 62°; N2-C4-C5-C6 103°; C5-C6-C7-F8 -120°; C13-C14-C15-O16 -122°; C14-C15-O17-C18 -178°; N2 on C4 equatorial; C5 on C4 axial; C15 on C14 equatorial | 0.73 |

**CN(C)[C@@]1(/C=C/C(F)(F)F)CCC[C@H](C(=O)Oc2cnncn2)C1**

| conformer | shape | energy above the lowest (kcal/mol) |
| --- | --- | --- |
| 1 | C1-N2-C4-C5 -66°; N2-C4-C5-C6 114°; C5-C6-C7-F8 120°; C13-C14-C15-O16 -113°; C14-C15-O17-C18 -177°; N2 on C4 axial; C5 on C4 equatorial; C15 on C14 equatorial | 0.00 |
| 2 | C1-N2-C4-C5 -64°; N2-C4-C5-C6 -123°; C5-C6-C7-F8 -123°; C13-C14-C15-O16 112°; C14-C15-O17-C18 -179°; N2 on C4 axial; C5 on C4 equatorial; C15 on C14 equatorial | 0.66 |
| 3 | C1-N2-C4-C5 73°; N2-C4-C5-C6 17°; C5-C6-C7-F8 108°; C13-C14-C15-O16 -4°; C14-C15-O17-C18 161°; N2 on C4 equatorial; C5 on C4 axial; C15 on C14 axial | 2.66 |
| 4 | C1-N2-C4-C5 74°; N2-C4-C5-C6 15°; C5-C6-C7-F8 119°; C13-C14-C15-O16 8°; C14-C15-O17-C18 173°; N2 on C4 equatorial; C5 on C4 axial; C15 on C14 axial | 2.80 |
| 5 | C1-N2-C4-C5 163°; N2-C4-C5-C6 -22°; C5-C6-C7-F8 -121°; C13-C14-C15-O16 -25°; C14-C15-O17-C18 176° | 5.58 |

**CN(C)[C@@]1(/C=C\C(F)(F)F)CCC[C@@H](C(=O)Oc2cnncn2)C1**

| conformer | shape | energy above the lowest (kcal/mol) |
| --- | --- | --- |
| 1 | C1-N2-C4-C5 -162°; N2-C4-C5-C6 38°; C5-C6-C7-F8 -82°; C13-C14-C15-O16 -130°; C14-C15-O17-C18 177°; N2 on C4 equatorial; C5 on C4 axial; C15 on C14 equatorial | 0.00 |
| 2 | C1-N2-C4-C5 163°; N2-C4-C5-C6 -39°; C5-C6-C7-F8 -160°; C13-C14-C15-O16 62°; C14-C15-O17-C18 -55°; N2 on C4 equatorial; C5 on C4 axial; C15 on C14 equatorial | 0.44 |
| 3 | C1-N2-C4-C5 -172°; N2-C4-C5-C6 72°; C5-C6-C7-F8 -39°; C13-C14-C15-O16 20°; C14-C15-O17-C18 -173°; N2 on C4 equatorial; C5 on C4 axial; C15 on C14 equatorial | 1.07 |
| 4 | C1-N2-C4-C5 -73°; N2-C4-C5-C6 107°; C5-C6-C7-F8 94°; C13-C14-C15-O16 19°; C14-C15-O17-C18 -180°; N2 on C4 equatorial; C5 on C4 axial; C15 on C14 equatorial | 1.52 |
| 5 | C1-N2-C4-C5 -165°; N2-C4-C5-C6 39°; C5-C6-C7-F8 43°; C13-C14-C15-O16 25°; C14-C15-O17-C18 -175° | 3.26 |

**O=S(=O)(c1ncn[nH]1)[C@@H]1NC[C@@H]2CCC[C@@H](C(F)F)[C@@]23NCS[C@H]13**

| conformer | shape | energy above the lowest (kcal/mol) |
| --- | --- | --- |
| 1 | O1-S2-C4-N5 65°; O1-S2-C9-N10 -164°; C15-C16-C17-F18 -62° | 0.00 |
| 2 | O1-S2-C4-N5 -64°; O1-S2-C9-N10 49°; C15-C16-C17-F18 -61°; hydrogen bond N10-H···N5 2.28 Å | 0.46 |
| 3 | O1-S2-C4-N5 65°; O1-S2-C9-N10 -179°; C15-C16-C17-F18 54° | 3.91 |
| 4 | O1-S2-C4-N5 162°; O1-S2-C9-N10 -176°; C15-C16-C17-F18 52°; hydrogen bond N10-H···N5 2.25 Å | 4.41 |
| 5 | O1-S2-C4-N5 173°; O1-S2-C9-N10 75°; C15-C16-C17-F18 -50° | 4.43 |

**O=S(=O)(c1ncn[nH]1)[C@@H]1NC[C@@H]2CCC[C@@H](C(F)F)[C@]23NCS[C@H]13**

| conformer | shape | energy above the lowest (kcal/mol) |
| --- | --- | --- |
| 1 | O1-S2-C4-N5 -65°; O1-S2-C9-N10 -39°; C15-C16-C17-F18 -161°; hydrogen bond N21-H···O3 2.09 Å | 0.00 |
| 2 | O1-S2-C4-N5 177°; O1-S2-C9-N10 160°; C15-C16-C17-F18 -153°; hydrogen bond N21-H···N10 2.20 Å | 0.33 |
| 3 | O1-S2-C4-N5 177°; O1-S2-C9-N10 -145°; C15-C16-C17-F18 -52°; hydrogen bond N21-H···N5 2.14 Å | 0.49 |
| 4 | O1-S2-C4-N5 -52°; O1-S2-C9-N10 72°; C15-C16-C17-F18 77°; hydrogen bond N21-H···O1 2.08 Å | 2.52 |
| 5 | O1-S2-C4-N5 -170°; O1-S2-C9-N10 75°; C15-C16-C17-F18 77°; hydrogen bond N21-H···O1 2.08 Å | 2.65 |